One bond to hydrogen stretched or pressed: calculated positions (nm) and forces (kJ/mol/nm, ±9); atoms in the order of the SMILES, hydrogens last

| molecule | bond | relaxed length (nm) | length (nm) | force on H, away from its neighbour (kJ/mol/nm) | energy above the relaxed shape (kJ/mol) |
| --- | --- | --- | --- | --- | --- |
| O=CN(C[N+](=O)[O-])C[N+](=O)[O-] | C4–H14 | 0.1084 | 0.1409 | -4615 | 100.7 |
| C=C[C@H](OC/C=C\O)c1cccs1 | C12–H25 | 0.1077 | 0.1292 | -4172 | 54.9 |
| BCCC=C | C2–H8 | 0.1093 | 0.1006 | 3535 | 14.3 |
| CP(C)C[C@H](CO)c1ccccc1 | C1–H14 | 0.1089 | 0.1002 | 3614 | 14.5 |
| C#CC/N=C\c1ccc(Cl)cc1 | C8–H18 | 0.1080 | 0.0951 | 6510 | 37.1 |
| O=C(O)[C@@H]1CC[C@H](c2cccs2)CC1 | C13–H26 | 0.1091 | 0.1418 | -4227 | 94.1 |
| C#C[C@H]1C(=O)OC[C@@H]1CO | C3–H12 | 0.1094 | 0.0963 | 6022 | 34.7 |

O=CN(C[N+](=O)[O-])C[N+](=O)[O-]

Positions:
O1 0.0489 -0.2341 0.1262
C2 -0.0349 -0.1663 0.0729
N3 -0.0090 -0.0437 0.0148
C4 0.1237 0.0059 0.0179
N5 0.1457 0.1021 0.1336
O6 0.2607 0.1377 0.1497
O7 0.0489 0.1382 0.1982
C8 -0.1138 0.0343 -0.0385
N9 -0.1171 0.0319 -0.1908
O10 -0.0256 -0.0223 -0.2499
O11 -0.2128 0.0882 -0.2409
H12 -0.1407 -0.1951 0.0647
H13 0.1487 0.0622 -0.0715
H14 0.2149 -0.0996 0.0381
H15 -0.1055 0.1393 -0.0122
H16 -0.2109 -0.0030 -0.0073

Forces:
O1 -75 -77 20
C2 13 -30 20
N3 358 -147 126
C4 2446 -2827 566
N5 214 -280 -36
O6 -30 81 25
O7 -29 -8 -27
C8 -18 22 -60
N9 -13 2 -48
O10 -13 9 11
O11 26 -14 27
H12 19 3 3
H13 143 -145 -4
H14 -3052 3403 -640
H15 -3 11 8
H16 15 -5 10

C=C[C@H](OC/C=C\O)c1cccs1

Positions:
C1 0.0948 -0.0570 -0.2736
C2 0.1458 0.0144 -0.1737
C3 0.0946 0.0131 -0.0326
O4 -0.0011 -0.0909 -0.0207
C5 -0.0503 -0.1084 0.1120
C6 -0.1319 -0.2334 0.1190
C7 -0.1202 -0.3394 0.0384
O8 -0.0350 -0.3532 -0.0659
C9 0.0380 0.1466 0.0070
C10 0.0697 0.2211 0.1172
C11 -0.0065 0.3407 0.1270
C12 -0.0950 0.3536 0.0238
S13 -0.0855 0.2223 -0.0857
H14 0.1361 -0.0493 -0.3731
H15 0.0109 -0.1233 -0.2591
H16 0.2286 0.0821 -0.1909
H17 0.1781 -0.0071 0.0358
H18 -0.1104 -0.0218 0.1406
H19 0.0350 -0.1132 0.1810
H20 -0.2056 -0.2393 0.1977
H21 -0.1825 -0.4267 0.0517
H22 0.0093 -0.2678 -0.0772
H23 0.1446 0.1905 0.1888
H24 0.0033 0.4128 0.2065
H25 -0.1790 0.4494 0.0025

Forces:
C1 10 -2 -38
C2 -11 11 20
C3 -2 -8 0
O4 17 11 -4
C5 -22 3 -3
C6 -2 -18 4
C7 -9 -18 -15
O8 -8 -1 19
C9 3 19 28
C10 -18 -49 -70
C11 -67 184 97
C12 -2544 2852 -688
S13 -83 69 -42
H14 3 1 12
H15 -13 -9 4
H16 7 4 -1
H17 -9 3 -2
H18 3 1 2
H19 12 3 2
H20 4 7 -5
H21 18 20 -3
H22 -4 -5 0
H23 -3 18 4
H24 5 -3 -8
H25 2713 -3094 686

BCCC=C

Positions:
B1 -0.1449 -0.0394 -0.1224
C2 -0.1315 -0.0169 0.0308
C3 0.0080 -0.0366 0.0909
C4 0.1019 0.0710 0.0460
C5 0.2096 0.0509 -0.0297
H6 -0.0624 -0.1012 -0.1826
H7 -0.2417 -0.0013 -0.1807
H8 -0.1710 0.0711 0.0593
H9 -0.2011 -0.0918 0.0722
H10 0.0022 -0.0364 0.2000
H11 0.0477 -0.1337 0.0607
H12 0.0768 0.1723 0.0762
H13 0.2372 -0.0486 -0.0622
H14 0.2727 0.1328 -0.0610

Forces:
B1 40 -69 -23
C2 1279 -2908 -955
C3 53 -107 -25
C4 -44 17 29
C5 18 -10 -22
H6 -13 1 -2
H7 -2 11 6
H8 -1374 3099 1002
H9 27 -66 -25
H10 -2 7 -1
H11 6 19 19
H12 7 -2 -4
H13 0 1 1
H14 7 8 -1

CP(C)C[C@H](CO)c1ccccc1

Positions:
C1 -0.3237 -0.0174 0.2252
P2 -0.2213 -0.1275 0.1199
C3 -0.3156 -0.1127 -0.0372
C4 -0.0838 -0.0099 0.0833
C5 0.0245 -0.0720 -0.0053
C6 0.1102 -0.1712 0.0746
O7 0.1827 -0.1087 0.1791
C8 0.1140 0.0301 -0.0716
C9 0.1671 0.0038 -0.1981
C10 0.2547 0.0929 -0.2590
C11 0.2911 0.2103 -0.1939
C12 0.2391 0.2377 -0.0680
C13 0.1512 0.1483 -0.0074
H14 -0.2785 -0.0041 0.3136
H15 -0.3398 0.0798 0.1784
H16 -0.4203 -0.0643 0.2436
H17 -0.2601 -0.1589 -0.1187
H18 -0.3359 -0.0085 -0.0627
H19 -0.4102 -0.1659 -0.0275
H20 -0.0399 0.0195 0.1789
H21 -0.1249 0.0800 0.0365
H22 -0.0231 -0.1300 -0.0852
H23 0.0458 -0.2447 0.1226
H24 0.1779 -0.2234 0.0065
H25 0.2449 -0.0475 0.1390
H26 0.1391 -0.0874 -0.2494
H27 0.2942 0.0708 -0.3572
H28 0.3590 0.2799 -0.2412
H29 0.2666 0.3288 -0.0168
H30 0.1107 0.1712 0.0902

Forces:
C1 -1559 -441 -3001
P2 -33 -6 -57
C3 12 22 6
C4 -25 -3 -12
C5 4 -30 -11
C6 -15 7 6
O7 0 -9 11
C8 -10 -5 1
C9 17 2 -13
C10 -3 -4 -1
C11 16 7 -17
C12 4 1 -21
C13 -8 0 21
H14 1641 471 3185
H15 -34 -12 -65
H16 -23 -4 -67
H17 7 -7 -17
H18 8 -15 9
H19 -15 -6 3
H20 11 10 13
H21 -1 -2 3
H22 8 10 14
H23 7 10 -7
H24 7 -7 -7
H25 1 7 -3
H26 -2 0 2
H27 -4 5 8
H28 -12 -10 11
H29 1 6 9
H30 2 3 -5

C#CC/N=C\c1ccc(Cl)cc1

Positions:
C1 -0.1941 -0.1504 0.2956
C2 -0.2039 -0.1379 0.1762
C3 -0.2130 -0.1210 0.0312
N4 -0.2439 0.0175 -0.0040
C5 -0.1501 0.0956 -0.0410
C6 -0.0042 0.0723 -0.0521
C7 0.0699 0.0011 0.0426
C8 0.2071 -0.0142 0.0279
C9 0.2706 0.0413 -0.0824
Cl10 0.4413 0.0217 -0.1012
C11 0.1993 0.1137 -0.1772
C12 0.0626 0.1298 -0.1605
H13 -0.1868 -0.1618 0.4009
H14 -0.2954 -0.1819 -0.0058
H15 -0.1208 -0.1571 -0.0152
H16 -0.1821 0.1950 -0.0718
H17 0.0214 -0.0400 0.1300
H18 0.2578 -0.0618 0.0927
H19 0.2508 0.1570 -0.2617
H20 0.0066 0.1874 -0.2329

Forces:
C1 1 0 14
C2 6 -2 -20
C3 2 4 15
N4 26 38 -18
C5 -8 -23 12
C6 -52 -27 45
C7 -50 70 -93
C8 -3306 3156 -4315
C9 -152 69 -74
Cl10 12 -11 12
C11 48 -8 -5
C12 37 -5 8
H13 -3 1 -3
H14 -8 -13 -7
H15 4 -6 2
H16 -8 3 -4
H17 7 -3 1
H18 3461 -3262 4445
H19 -7 4 -2
H20 -13 13 -17

O=C(O)[C@@H]1CC[C@H](c2cccs2)CC1

Positions:
O1 0.2873 -0.1328 -0.2054
C2 0.2702 -0.1586 -0.0892
O3 0.3720 -0.1955 -0.0080
C4 0.1392 -0.1532 -0.0154
C5 0.0225 -0.1354 -0.1115
C6 -0.1096 -0.1295 -0.0357
C7 -0.1132 -0.0209 0.0729
C8 -0.1363 0.1179 0.0197
C9 -0.2474 0.1943 0.0440
C10 -0.2439 0.3219 -0.0186
C11 -0.1296 0.3412 -0.0902
S12 -0.0266 0.2047 -0.0817
C13 0.0098 -0.0334 0.1641
C14 0.1420 -0.0402 0.0885
H15 0.4515 -0.1944 -0.0627
H16 0.1290 -0.2480 0.0385
H17 0.0380 -0.0445 -0.1697
H18 0.0205 -0.2175 -0.1833
H19 -0.1923 -0.1144 -0.1051
H20 -0.1261 -0.2260 0.0135
H21 -0.2011 -0.0402 0.1348
H22 -0.3290 0.1592 0.1054
H23 -0.3225 0.3954 -0.0107
H24 -0.1002 0.4275 -0.1475
H25 -0.0012 -0.1253 0.2223
H26 0.0119 0.0743 0.2563
H27 0.2238 -0.0563 0.1586
H28 0.1617 0.0543 0.0375

Forces:
O1 -15 11 -29
C2 57 3 45
O3 -32 -7 5
C4 -91 -50 9
C5 -3 -20 -9
C6 95 -75 34
C7 -21 287 223
C8 -28 13 -30
C9 44 -39 -6
C10 -43 24 10
C11 23 -11 -8
S12 -4 4 -4
C13 79 2611 2106
C14 0 253 204
H15 7 1 -3
H16 -1 6 -13
H17 -2 7 -2
H18 0 -1 -3
H19 -9 18 18
H20 0 12 -24
H21 8 -2 1
H22 -10 1 8
H23 15 -10 -1
H24 -1 3 1
H25 4 187 203
H26 -73 -3230 -2726
H27 -4 -1 -5
H28 2 3 -4

C#C[C@H]1C(=O)OC[C@@H]1CO

Positions:
C1 0.0982 -0.3014 0.0051
C2 0.0542 -0.1937 0.0360
C3 0.0023 -0.0621 0.0685
C4 0.0603 -0.0019 0.1965
O5 0.0923 -0.0579 0.2967
O6 0.0695 0.1324 0.1810
C7 0.0228 0.1720 0.0509
C8 0.0311 0.0465 -0.0353
C9 -0.0627 0.0459 -0.1539
O10 -0.1954 0.0599 -0.1052
H11 0.1368 -0.3971 -0.0200
H12 -0.0929 -0.0670 0.0819
H13 0.0871 0.2524 0.0162
H14 -0.0797 0.2075 0.0595
H15 0.1332 0.0338 -0.0716
H16 -0.0373 0.1281 -0.2214
H17 -0.0508 -0.0483 -0.2082
H18 -0.2562 0.0516 -0.1786

Forces:
C1 -17 25 3
C2 135 -88 -33
C3 5606 311 -782
C4 139 38 19
O5 -21 6 -7
O6 -12 -12 15
C7 20 -9 -16
C8 102 40 -52
C9 -2 -34 11
O10 17 2 27
H11 -2 4 4
H12 -5957 -320 822
H13 -4 3 4
H14 -7 4 7
H15 0 17 -12
H16 7 9 -3
H17 3 12 -1
H18 -4 -10 -4